Conformers of CC(=O)NC/N=C/CS(C)(=O)=O (calculated, gas phase, atoms numbered as in the SMILES, hydrogens last, machine-learned potential, ±0.1 kcal/mol)

conformer: shape | energy above the lowest (kcal/mol)
1: C1-C2-N4-C5 -175°; C2-N4-C5-N6 72°; N4-C5-N6-C7 -122°; N6-C7-C8-S9 -124°; C7-C8-S9-C10 58° | 0.00
2: C1-C2-N4-C5 161°; C2-N4-C5-N6 -73°; N4-C5-N6-C7 100°; N6-C7-C8-S9 95°; C7-C8-S9-C10 62° | 0.13
3: C1-C2-N4-C5 -171°; C2-N4-C5-N6 76°; N4-C5-N6-C7 -112°; N6-C7-C8-S9 101°; C7-C8-S9-C10 -70° | 1.41
4: C1-C2-N4-C5 -172°; C2-N4-C5-N6 77°; N4-C5-N6-C7 -111°; N6-C7-C8-S9 104°; C7-C8-S9-C10 -70° | 1.42